Computed conformers (isolated molecules, atoms numbered as in the SMILES, hydrogens last, ±0.1 kcal/mol)

**O=[N+]([O-])c1cccc(/C=C/[C@H]2CO2)c1**

| conformer | shape | energy above the lowest (kcal/mol) |
| --- | --- | --- |
| 1 | O1-N2-C4-C5 -179°; C7-C8-C9-C10 -15°; C9-C10-C11-C12 151° | 0.00 |
| 2 | O1-N2-C4-C5 -179°; C7-C8-C9-C10 -175°; C9-C10-C11-C12 -69° | 0.19 |
| 3 | O1-N2-C4-C5 179°; C7-C8-C9-C10 -5°; C9-C10-C11-C12 -68° | 0.51 |
| 4 | O1-N2-C4-C5 179°; C7-C8-C9-C10 10°; C9-C10-C11-C12 -68° | 0.54 |
| 5 | O1-N2-C4-C5 179°; C7-C8-C9-C10 -171°; C9-C10-C11-C12 38° | 2.40 |

**O=[N+]([O-])c1cccc(/C=C\[C@H]2CO2)c1**

| conformer | shape | energy above the lowest (kcal/mol) |
| --- | --- | --- |
| 1 | O1-N2-C4-C5 -179°; C7-C8-C9-C10 147°; C9-C10-C11-C12 134° | 0.00 |
| 2 | O1-N2-C4-C5 -3°; C7-C8-C9-C10 39°; C9-C10-C11-C12 177° | 0.60 |
| 3 | O1-N2-C4-C5 -2°; C7-C8-C9-C10 -151°; C9-C10-C11-C12 58° | 1.40 |
| 4 | O1-N2-C4-C5 180°; C7-C8-C9-C10 34°; C9-C10-C11-C12 56° | 1.87 |
| 5 | O1-N2-C4-C5 -3°; C7-C8-C9-C10 148°; C9-C10-C11-C12 -98° | 2.36 |

**O=[N+]([O-])c1cccc(/C=C/[SiH3])c1**

| conformer | shape | energy above the lowest (kcal/mol) |
| --- | --- | --- |
| 1 | O1-N2-C4-C5 1°; C7-C8-C9-C10 -174° | 0.00 |
| 2 | O1-N2-C4-C5 0°; C7-C8-C9-C10 -6° | 0.12 |

**O=[N+]([O-])c1cccc(/C=C/c2ccc(F)cc2)c1**

| conformer | shape | energy above the lowest (kcal/mol) |
| --- | --- | --- |
| 1 | O1-N2-C4-C5 0°; C7-C8-C9-C10 -170°; C9-C10-C11-C12 -170° | 0.00 |
| 2 | O1-N2-C4-C5 -179°; C7-C8-C9-C10 -13°; C9-C10-C11-C12 -10° | 0.16 |

**O=[N+]([O-])c1cccc(/C=C\c2ccc(F)cc2)c1**

| conformer | shape | energy above the lowest (kcal/mol) |
| --- | --- | --- |
| 1 | O1-N2-C4-C5 -1°; C7-C8-C9-C10 40°; C9-C10-C11-C12 41° | 0.00 |
| 2 | O1-N2-C4-C5 -177°; C7-C8-C9-C10 -143°; C9-C10-C11-C12 -140° | 0.10 |

**OB(O)c1cccc(/C=C\C2CC2)c1**

| conformer | shape | energy above the lowest (kcal/mol) |
| --- | --- | --- |
| 1 | H15-O1-B2-O3 1°; O1-B2-O3-H16 -177°; O1-B2-C4-C5 -170°; C7-C8-C9-C10 152°; C9-C10-C11-C12 -121° | 0.00 |
| 2 | H15-O1-B2-O3 1°; O1-B2-O3-H16 0°; O1-B2-C4-C5 -178°; C7-C8-C9-C10 153°; C9-C10-C11-C12 -121° | 2.17 |